A relaxed molecule: calculated positions (nm); atoms in the order of the SMILES, hydrogens last

{"atoms": ["C", "C", "C", "C", "C", "C", "O", "O", "C", "C", "C", "C", "C", "C", "H", "H", "H", "H", "H", "H", "H", "H", "H", "H", "H", "H", "H", "H"],
 "positions": [[0.0269, -0.2201, -0.218], [0.0576, -0.1095, -0.2855], [0.157, -0.0076, -0.239], [0.0908, 0.1249, -0.2005], [-0.0055, 0.1088, -0.0838], [-0.0682, 0.2428, -0.0515], [-0.1586, 0.2902, -0.1155], [0.0701, 0.0616, 0.0263], [0.0015, 0.0124, 0.1339], [-0.137, 0.0133, 0.1461], [-0.1954, -0.0397, 0.2613], [-0.1175, -0.0927, 0.3629], [0.0213, -0.0929, 0.3493], [0.0807, -0.0407, 0.2357], [-0.0467, -0.2902, -0.2549], [0.0754, -0.2432, -0.124], [0.0065, -0.0885, -0.379], [0.2295, 0.0121, -0.3183], [0.2119, -0.0465, -0.1533], [0.0344, 0.1658, -0.2844], [0.1674, 0.1978, -0.1734], [-0.0838, 0.0374, -0.1106], [-0.0222, 0.2965, 0.0335], [-0.2006, 0.0539, 0.0689], [-0.3031, -0.0388, 0.2705], [-0.1636, -0.1333, 0.4517], [0.0834, -0.1339, 0.4277], [0.1881, -0.0399, 0.2234]]}

Bonds of each atom but hydrogen, with their lengths:
C1: C2 0.1332, H15 0.1081, H16 0.1083
C2: C1 0.1332, C3 0.1498, H17 0.1086
C3: C2 0.1498, C4 0.1530, H18 0.1092, H19 0.1090
C4: C3 0.1530, C5 0.1522, H20 0.1091, H21 0.1092
C5: C4 0.1522, C6 0.1514, O8 0.1417, H22 0.1093
C6: C5 0.1514, O7 0.1205, H23 0.1106
O7: C6 0.1205
O8: C5 0.1417, C9 0.1368
C9: O8 0.1368, C10 0.1390, C14 0.1395
C10: C9 0.1390, C11 0.1396, H24 0.1079
C11: C10 0.1396, C12 0.1386, H25 0.1081
C12: C11 0.1386, C13 0.1395, H26 0.1080
C13: C12 0.1395, C14 0.1384, H27 0.1081
C14: C9 0.1395, C13 0.1384, H28 0.1081

Double bonds: C1=C2, C6=O7
Aromatic bonds: C9:C10, C9:C14, C10:C11, C11:C12, C12:C13, C13:C14

SMILES: C=CCC[C@H](C=O)Oc1ccccc1